Bond dissociation enthalpies, computed (isolated molecules, 298.15 K, some bonds left out, machine-learned potential, ±0.4 kcal/mol)

BrCc1cnno1

| bond | radicals formed | bond dissociation enthalpy (kcal/mol) |
| --- | --- | --- |
| C-Br | [Br] (bromine atom) + [CH2]c1cnno1 | 55.7 |
| C-H | Br[CH]c1cnno1 + [H] (hydrogen atom) | 88.0 |
| C-H | BrCc1[c]nno1 + [H] (hydrogen atom) | 122.1 |

BrCc1nc[nH]n1

| bond | radicals formed | bond dissociation enthalpy (kcal/mol) |
| --- | --- | --- |
| C-Br | [Br] (bromine atom) + [CH2]c1nc[nH]n1 | 59.9 |
| C-C | [CH2]Br + [c]1nc[nH]n1 | 109.5 |
| C-H | Br[CH]c1nc[nH]n1 + [H] (hydrogen atom) | 91.7 |
| C-H | BrCc1n[c][nH]n1 + [H] (hydrogen atom) | 118.5 |
| N-H | BrCC1=N[N]C=N1 + [H] (hydrogen atom) | 107.3 |

BrCc1ncns1

| bond | radicals formed | bond dissociation enthalpy (kcal/mol) |
| --- | --- | --- |
| C-Br | [Br] (bromine atom) + [CH2]c1ncns1 | 56.4 |
| C-C | [CH2]Br + [c]1ncns1 | 102.3 |
| C-H | Br[CH]c1ncns1 + [H] (hydrogen atom) | 87.1 |
| C-H | BrCc1n[c]ns1 + [H] (hydrogen atom) | 113.9 |

BrCc1nnn[nH]1

| bond | radicals formed | bond dissociation enthalpy (kcal/mol) |
| --- | --- | --- |
| C-Br | [Br] (bromine atom) + [CH2]c1nnn[nH]1 | 59.6 |
| C-C | [CH2]Br + [c]1nnn[nH]1 | 111.2 |
| C-H | Br[CH]c1nnn[nH]1 + [H] (hydrogen atom) | 90.3 |
| N-H | BrCC1=NN=N[N]1 + [H] (hydrogen atom) | 109.3 |

Brc1cc[nH]c1

| bond | radicals formed | bond dissociation enthalpy (kcal/mol) |
| --- | --- | --- |
| C-Br | [Br] (bromine atom) + [c]1cc[nH]c1 | 86.9 |
| C-H | Brc1[c]c[nH]c1 + [H] (hydrogen atom) | 120.8 |
| C-H | Brc1c[c][nH]c1 + [H] (hydrogen atom) | 119.8 |
| N-H | BrC1=C[N]C=C1 + [H] (hydrogen atom) | 94.0 |
| C-H | Brc1[c][nH]cc1 + [H] (hydrogen atom) | 121.5 |

Brc1ccc2c(c1)CC2

| bond | radicals formed | bond dissociation enthalpy (kcal/mol) |
| --- | --- | --- |
| C-Br | [Br] (bromine atom) + [c]1ccc2c(c1)CC2 | 81.8 |
| C-H | Brc1[c]cc2c(c1)CC2 + [H] (hydrogen atom) | 113.5 |
| C-H | Brc1c[c]c2c(c1)CC2 + [H] (hydrogen atom) | 112.7 |
| C-H | Brc1[c]c2c(cc1)CC2 + [H] (hydrogen atom) | 113.7 |
| C-H | Brc1ccc2c(c1)[CH]C2 + [H] (hydrogen atom) | 92.9 |
| C-H | Brc1ccc2c(c1)C[CH]2 + [H] (hydrogen atom) | 92.6 |

Brc1cccc(CSc2cncnc2)c1

| bond | radicals formed | bond dissociation enthalpy (kcal/mol) |
| --- | --- | --- |
| C-Br | [Br] (bromine atom) + [c]1cccc(CSc2cncnc2)c1 | 82.1 |
| C-C | Brc1c[c]ccc1 + [CH2]Sc1cncnc1 | 97.6 |
| C-S | [CH2]c1cccc(Br)c1 + [S]c1cncnc1 | 57.5 |
| C-S | [S]Cc1cccc(Br)c1 + [c]1cncnc1 | 89.9 |
| C-H | Brc1[c]ccc(CSc2cncnc2)c1 + [H] (hydrogen atom) | 114.5 |
| C-H | Brc1c[c]cc(CSc2cncnc2)c1 + [H] (hydrogen atom) | 112.9 |
| C-H | Brc1cc[c]c(CSc2cncnc2)c1 + [H] (hydrogen atom) | 113.8 |
| C-H | Brc1cccc([CH]Sc2cncnc2)c1 + [H] (hydrogen atom) | 85.5 |
| C-H | Brc1cccc(CSc2[c]ncnc2)c1 + [H] (hydrogen atom) | 106.8 |
| C-H | Brc1cccc(CSc2cn[c]nc2)c1 + [H] (hydrogen atom) | 109.2 |
| C-H | Brc1[c]c(CSc2cncnc2)ccc1 + [H] (hydrogen atom) | 114.3 |

Brc1ccnc2c1CSCC2

| bond | radicals formed | bond dissociation enthalpy (kcal/mol) |
| --- | --- | --- |
| C-Br | [Br] (bromine atom) + [c]1ccnc2c1CSCC2 | 81.3 |
| C-H | Brc1[c]cnc2c1CSCC2 + [H] (hydrogen atom) | 114.3 |
| C-H | Brc1c[c]nc2c1CSCC2 + [H] (hydrogen atom) | 107.3 |
| C-H | Brc1ccnc2c1[CH]SCC2 + [H] (hydrogen atom) | 79.9 |
| C-H | Brc1ccnc2c1CS[CH]C2 + [H] (hydrogen atom) | 92.1 |
| C-H | Brc1ccnc2c1CSC[CH]2 + [H] (hydrogen atom) | 87.8 |